Distorted molecules, calculated positions (Å) and forces (eV/Å, ±0.009). Atoms in the order of the SMILES, hydrogens last

C[C@@H](CC(F)(F)F)OC(=O)CC1CCC1:

Energy above the relaxed shape: 2.99 eV

30
positions, forces
C 2.39 -0.49 -1.93 4.59 5.14 -5.06
C 1.08 -0.92 -1.95 -1.18 -6.86 1.53
C 1.19 -2.56 -2.24 -2.81 3.23 -4.48
C -0.22 -3.12 -2.56 3.30 -3.11 2.55
F -0.87 -3.29 -1.42 -1.47 1.14 0.76
F -0.08 -4.46 -2.93 0.10 0.97 -1.08
F -0.88 -2.48 -3.44 -1.25 0.85 -1.20
O 0.69 -0.94 -0.59 -1.16 0.53 1.53
C 0.01 0.13 -0.16 -1.71 3.64 -5.98
O -0.28 1.09 -0.98 1.39 -3.13 2.71
C -0.56 0.13 1.14 -1.29 -3.38 3.50
C -1.39 1.32 1.57 6.74 -0.02 2.29
C -1.72 1.44 3.06 0.23 0.95 -1.48
C -1.38 2.91 2.97 0.52 2.13 0.74
C -0.48 2.63 1.71 -1.15 -0.36 1.49
H 2.94 -0.53 -3.02 -1.67 0.25 2.19
H 2.37 0.60 -1.68 0.47 -0.71 -0.01
H 3.12 -0.97 -1.40 0.93 -1.39 1.95
H 0.38 -0.52 -2.60 -1.01 1.13 -0.92
H 1.68 -2.63 -3.27 0.10 -0.24 1.71
H 1.57 -3.12 -1.46 1.16 -0.80 1.29
H -1.23 -0.82 1.31 1.19 1.30 -0.86
H 0.29 -0.16 1.83 -0.79 0.82 -0.12
H -2.15 1.50 0.98 -3.62 0.71 -2.79
H -2.71 1.20 3.26 -1.76 -0.52 0.89
H -1.04 0.95 3.70 0.72 -0.87 0.59
H -0.93 3.41 3.88 -0.26 -0.70 -1.06
H -2.22 3.56 2.69 -0.08 -0.36 0.00
H 0.52 2.44 2.10 0.00 -0.52 -0.38
H -0.42 3.35 0.92 -0.23 0.18 -0.30

Bond to hydrogen, length, relaxed length, force on H away from its neighbour:
C1–H16 1.22 1.08 -2.71
C1–H17 1.12 1.08 -0.70
C1–H18 1.02 1.09 2.33
C2–H19 1.04 1.09 1.70
C3–H20 1.14 1.09 -1.48
C3–H21 1.03 1.09 1.84
C11–H22 1.17 1.09 -1.85
C11–H23 1.13 1.09 -0.88
C12–H24 0.98 1.08 4.62
C13–H25 1.04 1.10 1.97
C13–H26 1.05 1.09 1.23
C14–H27 1.13 1.08 -1.27
C14–H28 1.10 1.09 -0.15
C15–H29 1.09 1.09 -0.05
C15–H30 1.07 1.09 0.33

C[S@@](=O)[C@H]1CC[C@@H](C2CC2)C1:

Energy above the relaxed shape: 0.24 eV

27
positions, forces
C -3.52 -0.39 1.01 0.01 -0.01 0.00
S -2.49 1.07 1.22 -0.02 0.02 -0.02
O -1.61 0.79 2.39 0.02 -0.01 0.02
C -1.48 0.87 -0.27 0.01 -0.03 0.04
C -0.49 2.05 -0.35 -0.02 0.05 0.08
C 0.85 1.47 0.10 0.11 -0.19 -0.86
C 0.84 0.07 -0.58 -0.75 -0.45 5.86
C 1.87 -0.86 0.06 -0.17 0.29 -0.90
C 2.31 -2.06 -0.74 0.07 -0.02 0.02
C 3.24 -0.89 -0.56 0.04 -0.07 0.00
C -0.61 -0.40 -0.21 0.34 0.17 -0.75
H -2.88 -1.27 0.93 -0.01 0.00 0.00
H -4.15 -0.46 1.89 -0.01 0.01 0.00
H -4.13 -0.28 0.12 0.00 0.00 -0.01
H -2.19 0.87 -1.10 -0.02 0.01 -0.02
H -0.81 2.90 0.25 -0.01 0.01 0.00
H -0.42 2.39 -1.39 0.00 0.01 -0.02
H 0.87 1.40 1.19 0.01 -0.27 -0.10
H 1.70 2.05 -0.23 -0.03 0.12 0.05
H 0.97 0.14 -1.58 0.45 0.23 -3.31
H 1.83 -1.00 1.13 -0.19 0.16 -0.09
H 1.86 -2.19 -1.72 0.00 -0.01 0.02
H 2.53 -2.98 -0.22 0.02 -0.02 0.00
H 4.09 -1.02 0.09 0.03 -0.02 0.01
H 3.41 -0.25 -1.41 0.01 0.00 0.02
H -0.64 -0.81 0.80 0.27 0.07 -0.05
H -0.95 -1.18 -0.90 -0.16 -0.05 0.03

Bond to hydrogen, length, relaxed length, force on H away from its neighbour:
C1–H12 1.09 1.09 -0.01
C1–H13 1.08 1.08 0.01
C1–H14 1.08 1.08 0.01
C4–H15 1.09 1.09 0.03
C5–H16 1.09 1.09 0.01
C5–H17 1.10 1.10 0.02
C6–H18 1.09 1.09 -0.08
C6–H19 1.08 1.08 0.03
C7–H20 1.01 1.10 3.35
C8–H21 1.08 1.08 -0.10
C9–H22 1.09 1.09 -0.02
C9–H23 1.08 1.08 0.02
C10–H24 1.08 1.08 0.03
C10–H25 1.08 1.08 -0.01
C11–H26 1.09 1.09 -0.08
C11–H27 1.10 1.10 0.07